## Bond strengths, calculated (gas phase, 298.15 K, some bonds left out, machine-learned potential, ±0.02 eV)

### NCn1cnnc1Cl

bond: radicals formed; bond dissociation enthalpy (eV)
C-N: [CH2]N + ClC1=NN=C[N]1; 3.509
C-N: [NH2] + [CH2]n1cnnc1Cl; 3.670
C-H: N[CH]n1cnnc1Cl + [H]; 4.044
C-Cl: NCn1[c]nnc1 + [Cl]; 4.353
N-H: [NH]Cn1cnnc1Cl + [H]; 4.501
C-H: NCn1[c]nnc1Cl + [H]; 5.121

### CS(=O)C(N)C(=O)O

C-S: C[S]=O + N[CH]C(=O)O; 1.636
C-S: [CH3] + NC([S]=O)C(=O)O; 2.554
C-H: CS(=O)[C](N)C(=O)O + [H]; 3.575
C-C: CS(=O)[CH]N + O=[C]O; 3.692
C-N: CS(=O)[CH]C(=O)O + [NH2]; 3.757
C-H: [CH2]S(=O)C(N)C(=O)O + [H]; 4.422
N-H: CS(=O)C([NH])C(=O)O + [H]; 4.456
C-O: CS(=O)C(N)[C]=O + [OH]; 4.915

### CC(=O)CCC(=O)O

C-C: [CH2]C(C)=O + [CH2]C(=O)O; 3.561
C-C: C[C]=O + [CH2]CC(=O)O; 3.691
C-C: [CH3] + O=[C]CCC(=O)O; 3.734
C-H: CC(=O)[CH]CC(=O)O + [H]; 4.067
C-C: [CH2]CC(C)=O + O=[C]O; 4.091
C-H: CC(=O)C[CH]C(=O)O + [H]; 4.150
C-H: [CH2]C(=O)CCC(=O)O + [H]; 4.195
C-O: CC(=O)CC[C]=O + [OH]; 4.781
O-H: CC(=O)CCC([O])=O + [H]; 4.791